Acidities (calculated, isolated molecules, 298.15 K, ±2 kJ/mol):

**CCCC(CS)N(C)C**

ion formed: atom, deprotonation enthalpy (kJ/mol)
CCCC(C[S-])N(C)C: S, 1468.4

**Nc1ncnc(O)c1C(=NO)S(N)(=O)=O**

Nc1ncnc([O-])c1C(=NO)S(N)(=O)=O: O, 1338.4
Nc1ncnc(O)c1C(=N[O-])S(N)(=O)=O: O, 1358.1
[NH-]S(=O)(=O)C(=NO)c1c(N)ncnc1O: N, 1373.0
[NH-]c1ncnc(O)c1C(=NO)S(N)(=O)=O: N, 1440.1

**CC(C)(C)c1cc(C(N)=O)ccn1**

CC(C)(C)c1cc(C([NH-])=O)ccn1: N, 1456.6

**COC(=O)CC(C=O)c1ccc(C)cc1**

COC(=O)C[C-](C=O)c1ccc(C)cc1: C, 1453.1
COC(=O)[CH-]C(C=O)c1ccc(C)cc1: C, 1504.7

**NCc1nc(O)c[nH]1**

NCc1nc(O)c[n-]1: N, 1452.2
NCc1nc([O-])c[nH]1: O, 1502.2
[NH-]Cc1nc(O)c[nH]1: N, 1587.5